Calculated conformers (gas phase, atoms numbered as in the SMILES, hydrogens last, ±0.1 kcal/mol)

C=CC[C@@H](N)C(F)(F)F

conformer	shape	energy above the lowest (kcal/mol)
1	C1-C2-C3-C4 122°; C2-C3-C4-N5 65°; C3-C4-N5-H16 64°; C3-C4-C6-F7 60°	0.00
2	C1-C2-C3-C4 105°; C2-C3-C4-N5 -58°; C3-C4-N5-H16 179°; C3-C4-C6-F7 55°	0.21
3	C1-C2-C3-C4 -114°; C2-C3-C4-N5 67°; C3-C4-N5-H16 -168°; C3-C4-C6-F7 -176°	0.35
4	C1-C2-C3-C4 127°; C2-C3-C4-N5 170°; C3-C4-N5-H16 178°; C3-C4-C6-F7 66°	1.31
5	C1-C2-C3-C4 -120°; C2-C3-C4-N5 -56°; C3-C4-N5-H16 69°; C3-C4-C6-F7 171°	1.33

O=C(OC1(Cl)CCCCC1)[C@H]1S[C@H]2CCSCC[C@H]2S1

conformer	shape	energy above the lowest (kcal/mol)
1	O1-C2-O3-C4 4°; C2-O3-C4-Cl5 179°; O1-C2-C11-S12 138°; O3 on C4 equatorial; Cl5 on C4 axial	0.00
2	O1-C2-O3-C4 -3°; C2-O3-C4-Cl5 -179°; O1-C2-C11-S12 114°; O3 on C4 equatorial; Cl5 on C4 axial	0.01
3	O1-C2-O3-C4 -5°; C2-O3-C4-Cl5 67°; O1-C2-C11-S12 -29°; O3 on C4 equatorial; Cl5 on C4 axial	0.07
4	O1-C2-O3-C4 -6°; C2-O3-C4-Cl5 -61°; O1-C2-C11-S12 -27°; O3 on C4 equatorial; Cl5 on C4 axial	0.20
5	O1-C2-O3-C4 -4°; C2-O3-C4-Cl5 -179°; O1-C2-C11-S12 -27°; O3 on C4 equatorial; Cl5 on C4 axial	0.36